## Enthalpies of isomers of C4H9FN2O, computed (gas phase, 298.15 K, machine-learned potential, ±0.016 eV)

isomer: enthalpy above the lowest of these (eV)
CC(=O)NC[C@@H](N)F: 0.000
CC(=O)N[C@@H](F)CN: 0.097
NC[C@@H](F)CC(N)=O: 0.108
NC(=O)C[C@@H](N)CF: 0.135
NCC[C@@H](F)C(N)=O: 0.189
CC(=O)NCNCF: 0.293
NCN(C=O)CCF: 0.767
N=C(CCN)OCF: 1.074
CO/C(CN)=N/CF: 1.515
CO/C(CF)=N/CN: 1.662
NC[C@@H](CCF)N=O: 3.185
CN(C)C[C@@H](F)N=O: 3.704